**Computed reaction enthalpies from bond strengths (gas phase, 298.15 K, bond dissociation enthalpies in kJ/mol, machine-learned potential, ±2 kJ/mol)**

COC(=O)OCC(N)=O + C → CC(N)=O + COC(=O)OC: ΔH 15 kJ/mol
  broken: C-C in COC(=O)OCC(N)=O 362, C-H in C 438
  formed: C-C in CC(N)=O 367, C-H in COC(=O)OC 418

CC(=O)c1nnc[nH]1 + ClCl → O=C(CCl)c1nnc[nH]1 + Cl: ΔH -97 kJ/mol
  broken: C-H in CC(=O)c1nnc[nH]1 400, Cl-Cl in ClCl 242
  formed: C-Cl in O=C(CCl)c1nnc[nH]1 308, H-Cl in Cl 431

O=C(CO)CCCO + Br → OCCBr + CC(=O)CO: ΔH 15 kJ/mol
  broken: C-C in O=C(CO)CCCO 356, Br-H in Br 365
  formed: C-Br in OCCBr 303, C-H in CC(=O)CO 403

CC(=O)OCC=CCN + S → CC(=O)OS + CC=CCN: ΔH 69 kJ/mol
  broken: O-C in CC(=O)OCC=CCN 309, S-H in S 380
  formed: O-S in CC(=O)OS 255, C-H in CC=CCN 365

Clc1ccn[nH]1 + Cl → Clc1cn[nH]c1Cl + [H][H]: ΔH 81 kJ/mol
  broken: C-H in Clc1ccn[nH]1 509, Cl-H in Cl 431
  formed: C-Cl in Clc1cn[nH]c1Cl 424, H-H in [H][H] 435

CP(C)c1cnn[nH]1 + CCl → CP(C)C + Clc1cnn[nH]1: ΔH 20 kJ/mol
  broken: P-C in CP(C)c1cnn[nH]1 401, C-Cl in CCl 350
  formed: P-C in CP(C)C 311, C-Cl in Clc1cnn[nH]1 420